# Geometry, calculated (gas phase, Å, at the energy minimum)

## CCCOC(=O)[C@@H](O)NC(C)=O, C7H13NO4

25
CCCOC(=O)[C@@H](O)NC(C)=O C7H13NO4
C -3.352 -0.964 1.121
C -3.896 0.453 1.025
H 2.097 0.634 1.671
O 3.382 1.696 0.342
C -0.086 -0.518 -0.339
C -2.262 -1.243 0.116
H -4.312 0.644 0.035
O -0.007 -1.257 -1.290
H -1.915 -2.274 0.159
O -1.151 -0.378 0.434
H 4.160 -0.071 -2.317
O 1.392 0.021 1.424
C 1.047 0.390 0.117
H 0.708 1.429 0.098
H -4.685 0.618 1.757
C 4.383 0.715 -1.600
H 2.053 -0.490 -1.507
H 5.294 0.473 -1.060
C 3.274 0.929 -0.607
H -4.149 -1.688 0.946
N 2.130 0.236 -0.815
H -2.962 -1.154 2.121
H -3.110 1.183 1.207
H -2.583 -1.032 -0.904
H 4.549 1.649 -2.134

Rotational constants (GHz): 2.443, 0.378, 0.350

## CCCOC(=O)[C@@H](O)S(C)(=O)=O, C6H12O5S

24
CCCOC(=O)[C@@H](O)S(C)(=O)=O C6H12O5S
H -2.913 2.778 0.244
H 0.258 -3.227 -1.050
O -1.101 1.553 2.457
O 0.103 -1.066 0.395
S -0.816 1.792 -0.164
H -2.012 0.233 1.173
H 2.160 -1.112 -2.199
O 0.909 -0.139 2.287
C 1.265 -1.927 0.300
C -1.068 0.757 1.323
H 2.153 -1.299 0.370
O 0.538 2.263 -0.129
C 1.231 -1.683 -2.208
H -1.574 3.662 1.052
H -1.805 3.791 -0.722
C 1.177 -2.640 -1.026
C -1.896 3.150 0.152
H 0.403 -0.977 -2.176
H 1.181 -2.228 -3.149
H 1.251 -2.610 1.148
H 2.007 -3.348 -1.068
H -0.246 1.419 2.894
C 0.099 -0.214 1.397
O -1.304 1.070 -1.301

Rotational constants (GHz): 1.278, 0.598, 0.462

## CCCOC(=O)[C@@H](O)SC, C6H12O3S

22
CCCOC(=O)[C@@H](O)SC C6H12O3S
C -1.628 0.736 1.353
H 1.439 -0.935 -2.477
H -2.325 -0.098 1.425
C 1.168 -2.346 -0.859
C 1.238 -1.347 0.270
C -0.207 0.218 1.253
H 0.132 2.582 -0.201
C -0.899 2.927 -0.164
H 1.877 -0.499 0.024
H -1.063 3.529 0.726
H -1.105 3.530 -1.045
H -0.841 1.816 2.703
H -0.248 -1.254 -2.076
S -2.067 1.558 -0.213
H 0.690 -2.453 -2.967
C 0.736 -1.711 -2.172
O 0.713 0.777 1.804
H 2.158 -2.794 -0.961
H 1.596 -1.791 1.197
O -0.104 -0.859 0.492
H 0.484 -3.148 -0.580
O -1.743 1.559 2.470

Rotational constants (GHz): 1.730, 0.684, 0.576